Enthalpies of homolysis (computed, gas phase, 298.15 K, some bonds left out, ±0.6 kcal/mol)

CCc1cc(C(F)(F)F)nc(S(C)(=O)=O)c1

| bond | radicals formed | enthalpy of homolysis (kcal/mol) |
| --- | --- | --- |
| C-F | CCc1cc([C](F)F)nc(S(C)(=O)=O)c1 + [F] (fluorine atom) | 118.5 |
| C-H | CCc1[c]c(S(C)(=O)=O)nc(C(F)(F)F)c1 + [H] (hydrogen atom) | 116.2 |
| C-H | CCc1[c]c(C(F)(F)F)nc(S(C)(=O)=O)c1 + [H] (hydrogen atom) | 115.0 |
| C-H | [CH2]S(=O)(=O)c1cc(CC)cc(C(F)(F)F)n1 + [H] (hydrogen atom) | 104.9 |
| C-C | [CH2]C (ethyl radical) + CS(=O)(=O)c1c[c]cc(C(F)(F)F)n1 | 104.6 |
| C-C | CCc1c[c]nc(S(C)(=O)=O)c1 + F[C](F)F | 104.5 |
| C-H | [CH2]Cc1cc(C(F)(F)F)nc(S(C)(=O)=O)c1 + [H] (hydrogen atom) | 102.6 |
| C-H | C[CH]c1cc(C(F)(F)F)nc(S(C)(=O)=O)c1 + [H] (hydrogen atom) | 87.7 |
| C-C | [CH3] (methyl radical) + [CH2]c1cc(C(F)(F)F)nc(S(C)(=O)=O)c1 | 79.2 |
| C-S | CCc1c[c]nc(C(F)(F)F)c1 + C[S](=O)=O | 76.6 |
| C-S | CCc1cc([S](=O)=O)nc(C(F)(F)F)c1 + [CH3] (methyl radical) | 73.8 |

CC(=O)NCC(C)CC1CC1

| bond | radicals formed | enthalpy of homolysis (kcal/mol) |
| --- | --- | --- |
| C-H | CC(=O)NCC(C)CC1[CH]C1 + [H] (hydrogen atom) | 108.7 |
| N-H | CC(=O)[N]CC(C)CC1CC1 + [H] (hydrogen atom) | 107.1 |
| C-H | CC(=O)NCC(C)C[C]1CC1 + [H] (hydrogen atom) | 105.7 |
| C-H | [CH2]C(CNC(C)=O)CC1CC1 + [H] (hydrogen atom) | 100.7 |
| C-H | [CH2]C(=O)NCC(C)CC1CC1 + [H] (hydrogen atom) | 98.4 |
| C-C | [CH2]C(C)CNC(C)=O + [CH]1CC1 | 98.3 |
| C-H | C[C](CNC(C)=O)CC1CC1 + [H] (hydrogen atom) | 96.8 |
| C-H | CC(=O)NCC(C)[CH]C1CC1 + [H] (hydrogen atom) | 96.8 |
| C-N | CC([NH])=O + [CH2]C(C)CC1CC1 | 96.4 |
| C-N | C[C]=O (acetyl radical) + CC(C[NH])CC1CC1 | 96.1 |
| C-H | CC(=O)N[CH]C(C)CC1CC1 + [H] (hydrogen atom) | 92.9 |
| C-C | CC(=O)NC[CH]CC1CC1 + [CH3] (methyl radical) | 88.4 |
| C-C | [CH3] (methyl radical) + CC(CN[C]=O)CC1CC1 | 88.3 |
| C-C | C[CH]CNC(C)=O + [CH2]C1CC1 | 85.7 |
| C-C | [CH2]NC(C)=O + C[CH]CC1CC1 | 82.2 |

CC(=O)CCC(=O)CBr

| bond | radicals formed | enthalpy of homolysis (kcal/mol) |
| --- | --- | --- |
| C-H | [CH2]C(=O)CCC(=O)CBr + [H] (hydrogen atom) | 96.5 |
| C-H | CC(=O)[CH]CC(=O)CBr + [H] (hydrogen atom) | 94.4 |
| C-H | CC(=O)C[CH]C(=O)CBr + [H] (hydrogen atom) | 94.0 |
| C-H | CC(=O)CCC(=O)[CH]Br + [H] (hydrogen atom) | 92.7 |
| C-C | [CH3] (methyl radical) + O=[C]CCC(=O)CBr | 86.6 |
| C-C | C[C]=O (acetyl radical) + [CH2]CC(=O)CBr | 86.5 |
| C-C | [CH2]CC(C)=O + O=[C]CBr | 86.1 |
| C-C | CC(=O)CC[C]=O + [CH2]Br | 83.3 |
| C-C | [CH2]C(C)=O + [CH2]C(=O)CBr | 81.0 |
| C-Br | [CH2]C(=O)CCC(C)=O + [Br] (bromine atom) | 63.5 |

CNC1CCC(SCC(C(=O)OC)N(C)Cc2nnon2)C1

| bond | radicals formed | enthalpy of homolysis (kcal/mol) |
| --- | --- | --- |
| C-C | [CH2]N(C)C(CSC1CCC(NC)C1)C(=O)OC + [c]1nnon1 | 108.8 |
| C-H | [CH2]OC(=O)C(CSC1CCC(NC)C1)N(C)Cc1nnon1 + [H] (hydrogen atom) | 100.1 |
| C-O | CNC1CCC(SCC([C]=O)N(C)Cc2nnon2)C1 + C[O] (methoxy radical) | 99.6 |
| C-H | CNC1[CH]C(SCC(C(=O)OC)N(C)Cc2nnon2)CC1 + [H] (hydrogen atom) | 98.4 |
| C-H | CNC1[CH]CC(SCC(C(=O)OC)N(C)Cc2nnon2)C1 + [H] (hydrogen atom) | 97.0 |
| C-H | CNC1C[CH]C(SCC(C(=O)OC)N(C)Cc2nnon2)C1 + [H] (hydrogen atom) | 96.6 |
| N-H | C[N]C1CCC(SCC(C(=O)OC)N(C)Cc2nnon2)C1 + [H] (hydrogen atom) | 94.5 |
| C-H | [CH2]N(Cc1nnon1)C(CSC1CCC(NC)C1)C(=O)OC + [H] (hydrogen atom) | 94.4 |
| C-H | [CH2]NC1CCC(SCC(C(=O)OC)N(C)Cc2nnon2)C1 + [H] (hydrogen atom) | 92.6 |
| C-H | CNC1CCC(S[CH]C(C(=O)OC)N(C)Cc2nnon2)C1 + [H] (hydrogen atom) | 92.1 |
| C-H | CNC1CC[C](SCC(C(=O)OC)N(C)Cc2nnon2)C1 + [H] (hydrogen atom) | 90.9 |
| C-H | CN[C]1CCC(SCC(C(=O)OC)N(C)Cc2nnon2)C1 + [H] (hydrogen atom) | 90.4 |
| C-C | CNC1CCC(SC[CH]N(C)Cc2nnon2)C1 + CO[C]=O | 82.5 |
| C-N | [CH3] (methyl radical) + COC(=O)C(CSC1CCC([NH])C1)N(C)Cc1nnon1 | 82.1 |
| C-H | CNC1CCC(SC[C](C(=O)OC)N(C)Cc2nnon2)C1 + [H] (hydrogen atom) | 81.8 |
| C-N | C[NH] + COC(=O)C(CSC1C[CH]CC1)N(C)Cc1nnon1 | 80.8 |
| C-N | CNC1CCC(SCC([N]Cc2nnon2)C(=O)OC)C1 + [CH3] (methyl radical) | 79.5 |
| C-H | CNC1CCC(SCC(C(=O)OC)N(C)[CH]c2nnon2)C1 + [H] (hydrogen atom) | 78.9 |
| C-S | CNC1CCC([S])C1 + [CH2]C(C(=O)OC)N(C)Cc1nnon1 | 73.5 |
| C-S | CNC1C[CH]CC1 + COC(=O)C(C[S])N(C)Cc1nnon1 | 71.7 |
| C-N | CNC1CCC(SC[CH]C(=O)OC)C1 + C[N]Cc1nnon1 | 71.0 |
| C-N | C[N]C(CSC1CCC(NC)C1)C(=O)OC + [CH2]c1nnon1 | 69.3 |
| C-C | [CH2]SC1CCC(NC)C1 + COC(=O)[CH]N(C)Cc1nnon1 | 64.8 |

CC(=O)c1cc2ccccc2[nH]1

| bond | radicals formed | enthalpy of homolysis (kcal/mol) |
| --- | --- | --- |
| C-H | CC(=O)c1[c]c2ccccc2[nH]1 + [H] (hydrogen atom) | 119.6 |
| C-H | CC(=O)c1cc2ccc[c]c2[nH]1 + [H] (hydrogen atom) | 113.9 |
| C-H | CC(=O)c1cc2[c]cccc2[nH]1 + [H] (hydrogen atom) | 113.2 |
| C-H | CC(=O)c1cc2c[c]ccc2[nH]1 + [H] (hydrogen atom) | 113.2 |
| C-H | CC(=O)c1cc2cc[c]cc2[nH]1 + [H] (hydrogen atom) | 112.9 |
| C-C | C[C]=O (acetyl radical) + [c]1cc2ccccc2[nH]1 | 109.0 |
| C-H | [CH2]C(=O)c1cc2ccccc2[nH]1 + [H] (hydrogen atom) | 96.1 |
| N-H | CC(=O)C1=Cc2ccccc2[N]1 + [H] (hydrogen atom) | 94.8 |
| C-C | [CH3] (methyl radical) + O=[C]c1cc2ccccc2[nH]1 | 87.8 |

COc1ccc2ccc(N(C)C)cc2n1

| bond | radicals formed | enthalpy of homolysis (kcal/mol) |
| --- | --- | --- |
| C-H | COc1[c]cc2ccc(N(C)C)cc2n1 + [H] (hydrogen atom) | 114.8 |
| C-H | COc1ccc2ccc(N(C)C)[c]c2n1 + [H] (hydrogen atom) | 113.8 |
| C-H | COc1c[c]c2ccc(N(C)C)cc2n1 + [H] (hydrogen atom) | 112.6 |
| C-H | COc1ccc2[c]cc(N(C)C)cc2n1 + [H] (hydrogen atom) | 112.5 |
| C-H | COc1ccc2c[c]c(N(C)C)cc2n1 + [H] (hydrogen atom) | 111.3 |
| C-O | C[O] (methoxy radical) + CN(C)c1ccc2cc[c]nc2c1 | 104.5 |
| C-H | [CH2]Oc1ccc2ccc(N(C)C)cc2n1 + [H] (hydrogen atom) | 98.2 |
| C-N | COc1ccc2cc[c]cc2n1 + C[N]C | 95.3 |
| C-H | [CH2]N(C)c1ccc2ccc(OC)nc2c1 + [H] (hydrogen atom) | 90.0 |
| C-O | [CH3] (methyl radical) + CN(C)c1ccc2ccc([O])nc2c1 | 73.8 |
| C-N | C[N]c1ccc2ccc(OC)nc2c1 + [CH3] (methyl radical) | 69.7 |